## Bonds broken and formed, calculated (gas phase, 298.15 K, bond dissociation enthalpies in kJ/mol, machine-learned potential, ±2 kJ/mol)

CC(O)n1ccnc1 + chloromethane (CCl) -> methane (C) + CC(O)n1cnc(Cl)c1: ΔH -16.1 kJ/mol
  broken: H-C in CC(O)n1ccnc1 490.5, C-Cl in chloromethane (CCl) 349.7
  formed: H-C in methane (C) 438.0, C-Cl in CC(O)n1cnc(Cl)c1 418.3

CC(OC(F)(F)F)OC12CCSC1CCN2 + hydrogen sulfide (S) -> methanethiol (CS) + FC(F)(F)OCOC12CCSC1CCN2: ΔH 47.2 kJ/mol
  broken: C-C in CC(OC(F)(F)F)OC12CCSC1CCN2 395.0, S-H in hydrogen sulfide (S) 380.5
  formed: C-S in methanethiol (CS) 311.1, C-H in FC(F)(F)OCOC12CCSC1CCN2 417.2